Geometry, calculated (gas phase, Å, at the energy minimum)

N/N=C\C=C/[C@@H]1CO1, C5H8N2O:

Rotational constants (GHz): 8.040, 0.805, 0.780

16
N/N=C\C=C/[C@@H]1CO1
C 0.25 -0.68 -0.75
C 0.60 0.71 1.28
C -1.06 0.16 -2.77
H 0.74 1.63 0.73
N 0.57 0.85 2.56
C 0.54 -0.55 0.55
H -0.10 1.43 -1.26
N 0.41 -0.30 3.31
O 0.34 0.30 -3.00
C -0.14 0.42 -1.65
H 0.28 -1.66 -1.22
H 0.12 -0.03 4.24
H -0.24 -0.97 2.92
H -1.45 -0.84 -2.90
H 0.79 -1.45 1.11
H -1.67 0.97 -3.14

N/N=C\C=C/Cc1ccccc1, C10H12N2:

Rotational constants (GHz): 2.903, 0.368, 0.344

24
N/N=C\C=C/Cc1ccccc1
H -4.04 2.33 -1.58
H 0.02 1.01 -1.20
C -1.00 1.04 -0.82
N 4.56 -1.47 -0.17
H 2.30 0.72 0.58
C 0.49 -1.37 0.24
C 1.79 -1.31 -0.09
H -0.72 -0.94 1.93
H -4.62 1.11 0.49
C -1.97 1.75 -1.51
C -1.31 0.35 0.35
C -2.63 0.39 0.81
H 2.19 -2.09 -0.73
H -1.71 2.28 -2.42
H 0.45 0.31 1.57
H -2.89 -0.14 1.72
C 2.70 -0.24 0.28
H 4.10 -2.30 0.19
C -3.28 1.78 -1.04
C -3.61 1.10 0.12
H -0.11 -2.18 -0.16
C -0.24 -0.39 1.11
N 3.99 -0.28 0.23
H 5.53 -1.47 0.11